Isomers (computed, gas phase, 298.15 K)

**C9H8N2O3S (±0.2 kcal/mol)**

isomer: ΔH relative to the lowest isomer listed (kcal/mol)
NC(=O)[C@H]1C(=O)NC(=O)[C@@H]1c1cccs1: 0.0
NC(=O)[C@H]1C(=O)NC(=O)[C@H]1c1cccs1: 3.1

**C4H8ClN (±0.16 kcal/mol)**

CC[C@H]1C[N@]1Cl: 0.0
CC[C@H]1C[N@@]1Cl: 1.8

**C10H13BrO2 (±0.6 kcal/mol)**

Cc1ccc([C@H](O)[C@H](O)CBr)cc1: 0.0
COc1ccc(CC[C@H](O)Br)cc1: 10.1
BrCOCOCCc1ccccc1: 17.5

**C6H10FNO (±0.4 kcal/mol)**

NC(=O)[C@H]1CC[C@H](F)C1: 0.0
NC(=O)[C@H]1CCC[C@@H]1F: 0.9
NC(=O)[C@H]1CC[C@@H]1CF: 20.2
CC(=O)N[C@H]1CC[C@@H]1F: 22.1
CC(=O)N[C@H]1C[C@H]1CF: 28.9
CC(=O)C[C@H]1N[C@@H]1CF: 44.4